A distorted molecule: calculated positions (Å), relaxed positions (Å), forces (eV/Å, ±0.009) and work on the way back, half of force times distance (eV); atoms in the order of the SMILES, hydrogens last

**CS(=O)(=O)OC/C=C\CCO**

atom,x (Å),y (Å),z (Å),x0 (Å),y0 (Å),z0 (Å),Fx (eV/Å),Fy (eV/Å),Fz (eV/Å),work (eV)
C1,0.068,-2.130,-1.859,-0.036,-2.126,-1.851,-2.342,0.557,-0.589,0.121
S2,-0.298,-2.414,-0.035,-0.314,-2.411,-0.138,0.107,1.850,-2.889,0.151
O3,0.806,-1.810,0.639,0.775,-1.836,0.590,-0.207,-0.085,0.874,-0.017
O4,-0.635,-3.774,0.111,-0.669,-3.767,0.063,-0.168,-0.463,0.467,-0.010
O5,-1.683,-1.601,0.214,-1.632,-1.595,0.153,1.335,0.791,-0.090,0.039
C6,-1.608,-0.048,0.222,-1.580,-0.142,0.206,5.976,-2.976,-0.443,0.227
C7,-0.870,0.399,1.508,-0.981,0.350,1.483,-19.208,-24.778,-1.669,1.694
C8,-0.230,1.270,1.578,-0.194,1.422,1.594,17.353,26.955,3.633,2.390
C9,0.147,2.403,0.501,0.292,2.293,0.473,3.605,-17.674,-0.142,1.235
C10,1.582,1.887,-0.030,1.641,1.828,-0.070,-2.962,-2.910,0.403,-0.010
O11,1.583,0.573,-0.783,1.546,0.577,-0.725,-0.966,0.289,3.694,0.126
H12,0.866,-2.793,-2.201,0.825,-2.734,-2.119,-0.003,0.022,0.596,0.025
H13,-0.931,-2.556,-2.336,-0.915,-2.445,-2.401,2.046,1.270,0.642,0.066
H14,0.352,-1.020,-2.175,0.195,-1.076,-2.010,-0.904,-2.358,1.073,0.226
H15,-1.026,0.213,-0.715,-1.051,0.236,-0.666,-0.602,-0.157,1.187,0.035
H16,-2.559,0.167,0.068,-2.631,0.131,0.130,-4.263,1.243,-0.023,0.130
H17,-1.229,-0.303,2.397,-1.245,-0.217,2.366,1.088,1.479,-1.776,0.082
H18,0.141,1.670,2.583,0.166,1.673,2.585,-0.161,-0.981,-1.175,-0.005
H19,-0.352,2.195,-0.295,-0.419,2.317,-0.354,-3.790,-0.391,-4.838,0.246
H20,0.230,3.232,0.722,0.396,3.319,0.831,0.928,14.332,4.560,0.949
H21,1.879,2.469,-0.772,1.999,2.538,-0.813,1.567,3.176,-2.850,0.262
H22,2.278,1.791,0.730,2.378,1.787,0.737,1.358,0.073,1.502,0.073
H23,1.471,-0.066,0.004,1.454,-0.120,-0.063,0.215,0.738,-2.147,0.050

Sum of the work: 8.085 eV. Energy above the relaxed shape: 7.030 eV